# Conformers (calculated, isolated molecules, atoms numbered as in the SMILES, hydrogens last, ±0.1 kcal/mol)

## NC(=O)CC(=O)[SiH3]

| conformer | shape | relative energy (kcal/mol) |
| --- | --- | --- |
| 1 | H8-N1-C2-O3 0°; N1-C2-C4-C5 145°; C2-C4-C5-O6 -133° | 0.00 |
| 2 | H8-N1-C2-O3 -166°; N1-C2-C4-C5 -35°; C2-C4-C5-O6 28°; hydrogen bond N1-H···O6 1.99 Å | 0.55 |
| 3 | H8-N1-C2-O3 -166°; N1-C2-C4-C5 -27°; C2-C4-C5-O6 16°; hydrogen bond N1-H···O6 1.97 Å | 0.74 |

## NC(=O)COC(F)(F)F

| conformer | shape | relative energy (kcal/mol) |
| --- | --- | --- |
| 1 | H10-N1-C2-O3 0°; N1-C2-C4-O5 -2°; C2-C4-O5-C6 177°; C4-O5-C6-F7 59° | 0.00 |
| 2 | H10-N1-C2-O3 180°; N1-C2-C4-O5 -5°; C2-C4-O5-C6 -107°; C4-O5-C6-F7 -63° | 0.57 |
| 3 | H10-N1-C2-O3 6°; N1-C2-C4-O5 160°; C2-C4-O5-C6 -89°; C4-O5-C6-F7 173° | 4.62 |
| 4 | H10-N1-C2-O3 6°; N1-C2-C4-O5 164°; C2-C4-O5-C6 -90°; C4-O5-C6-F7 -69° | 4.62 |
| 5 | H10-N1-C2-O3 169°; N1-C2-C4-O5 174°; C2-C4-O5-C6 177°; C4-O5-C6-F7 60° | 4.86 |

## NCC(=O)Br

| conformer | shape | relative energy (kcal/mol) |
| --- | --- | --- |
| 1 | H6-N1-C2-C3 60°; N1-C2-C3-O4 -1° | 0.00 |
| 2 | H6-N1-C2-C3 -51°; N1-C2-C3-O4 13° | 2.27 |
| 3 | H6-N1-C2-C3 72°; N1-C2-C3-O4 130° | 3.28 |